# Bonds broken and formed (computed, isolated molecules, 298.15 K, bond dissociation enthalpies in kcal/mol, ±0.5 kcal/mol)

O=CN1CCC(S)CC1 + S → SC1CCN(S)CC1 + C=O; broken N-C in O=CN1CCC(S)CC1 94.9, S-H in S 90.9; formed N-S in SC1CCN(S)CC1 63.3, C-H in C=O 88.1; ΔH 185.8 - 151.4 = 34.4 kcal/mol